## Conformers, calculated (gas phase, atoms numbered as in the SMILES, hydrogens last, ±0.4 kJ/mol)

### CC(=O)CNS(=O)(=O)CC#N

{"conformer": "1", "shape": "C1-C2-C4-N5 179°; C2-C4-N5-S6 145°; C4-N5-S6-O7 -14°; N5-S6-C9-C10 -53°", "relative_energy_kj_per_mol": 0.0}
{"conformer": "2", "shape": "C1-C2-C4-N5 -174°; C2-C4-N5-S6 73°; C4-N5-S6-O7 138°; N5-S6-C9-C10 -58°", "relative_energy_kj_per_mol": 6.6}
{"conformer": "3", "shape": "C1-C2-C4-N5 171°; C2-C4-N5-S6 174°; C4-N5-S6-O7 173°; N5-S6-C9-C10 -54°", "relative_energy_kj_per_mol": 9.0}

### CC(=O)CNS(=O)(=O)CC(F)(F)F

{"conformer": "1", "shape": "C1-C2-C4-N5 175°; C2-C4-N5-S6 -97°; C4-N5-S6-O7 -44°; N5-S6-C9-C10 -92°; S6-C9-C10-F11 54°", "relative_energy_kj_per_mol": 0.0}
{"conformer": "2", "shape": "C1-C2-C4-N5 -180°; C2-C4-N5-S6 -135°; C4-N5-S6-O7 145°; N5-S6-C9-C10 71°; S6-C9-C10-F11 -173°", "relative_energy_kj_per_mol": 0.4}
{"conformer": "3", "shape": "C1-C2-C4-N5 179°; C2-C4-N5-S6 87°; C4-N5-S6-O7 158°; N5-S6-C9-C10 -72°; S6-C9-C10-F11 -74°", "relative_energy_kj_per_mol": 2.1}
{"conformer": "4", "shape": "C1-C2-C4-N5 -171°; C2-C4-N5-S6 73°; C4-N5-S6-O7 136°; N5-S6-C9-C10 -74°; S6-C9-C10-F11 -72°", "relative_energy_kj_per_mol": 4.9}

### CC(=O)CNS(=O)(=O)CCN

{"conformer": "1", "shape": "C1-C2-C4-N5 173°; C2-C4-N5-S6 -86°; C4-N5-S6-O7 -24°; N5-S6-C9-C10 69°; S6-C9-C10-N11 -62°; hydrogen bond N5-H···N11 2.12 Å", "relative_energy_kj_per_mol": 0.0}
{"conformer": "2", "shape": "C1-C2-C4-N5 177°; C2-C4-N5-S6 141°; C4-N5-S6-O7 -149°; N5-S6-C9-C10 67°; S6-C9-C10-N11 78°; hydrogen bond N11-H···O7 2.25 Å", "relative_energy_kj_per_mol": 12.1}
{"conformer": "3", "shape": "C1-C2-C4-N5 -178°; C2-C4-N5-S6 101°; C4-N5-S6-O7 48°; N5-S6-C9-C10 174°; S6-C9-C10-N11 -79°; hydrogen bond N11-H···O7 2.28 Å", "relative_energy_kj_per_mol": 12.1}
{"conformer": "4", "shape": "C1-C2-C4-N5 -161°; C2-C4-N5-S6 86°; C4-N5-S6-O7 79°; N5-S6-C9-C10 80°; S6-C9-C10-N11 -60°; hydrogen bond N5-H···N11 2.11 Å", "relative_energy_kj_per_mol": 13.4}
{"conformer": "5", "shape": "C1-C2-C4-N5 177°; C2-C4-N5-S6 -99°; C4-N5-S6-O7 -48°; N5-S6-C9-C10 -179°; S6-C9-C10-N11 177°", "relative_energy_kj_per_mol": 17.7}